**Calculated conformers (gas phase, atoms numbered as in the SMILES, hydrogens last, ±0.1 kcal/mol)**

**CP(C)[C@@H](Cc1sccc1C(N)=O)c1nnno1**

conformer: shape | relative energy (kcal/mol)
1: C1-P2-C4-C5 -70°; P2-C4-C5-C6 -176°; C4-C5-C6-S7 58°; C9-C10-C11-N12 -147°; C10-C11-N12-H30 24°; hydrogen bond N12-H···N15 2.06 Å | 0.00
2: C1-P2-C4-C5 71°; P2-C4-C5-C6 -176°; C4-C5-C6-S7 -106°; C9-C10-C11-N12 8°; C10-C11-N12-H30 172° | 0.94
3: C1-P2-C4-C5 -91°; P2-C4-C5-C6 -175°; C4-C5-C6-S7 -113°; C9-C10-C11-N12 13°; C10-C11-N12-H30 20° | 1.19
4: C1-P2-C4-C5 -88°; P2-C4-C5-C6 -174°; C4-C5-C6-S7 -111°; C9-C10-C11-N12 8°; C10-C11-N12-H30 172° | 1.19
5: C1-P2-C4-C5 61°; P2-C4-C5-C6 -171°; C4-C5-C6-S7 -107°; C9-C10-C11-N12 8°; C10-C11-N12-H30 17° | 1.25

**CN(COCc1ccccc1)[C@@]1(/C=N/O)CCC[C@@H]1F**

1: C1-N2-C3-O4 66°; N2-C3-O4-C5 172°; C3-O4-C5-C6 -169°; O4-C5-C6-C7 -110°; C1-N2-C12-C13 -58° | 0.00
2: C1-N2-C3-O4 65°; N2-C3-O4-C5 175°; C3-O4-C5-C6 -178°; O4-C5-C6-C7 -77°; C1-N2-C12-C13 -60° | 0.40
3: C1-N2-C3-O4 -71°; N2-C3-O4-C5 178°; C3-O4-C5-C6 179°; O4-C5-C6-C7 -161°; C1-N2-C12-C13 -78° | 0.84
4: C1-N2-C3-O4 -58°; N2-C3-O4-C5 -161°; C3-O4-C5-C6 -176°; O4-C5-C6-C7 -137°; C1-N2-C12-C13 71° | 1.80
5: C1-N2-C3-O4 72°; N2-C3-O4-C5 71°; C3-O4-C5-C6 -174°; O4-C5-C6-C7 58°; C1-N2-C12-C13 68° | 2.15